Calculated conformers (gas phase, atoms numbered as in the SMILES, hydrogens last, from a machine-learned potential, ±0.1 kcal/mol):

**OOC/C=C/c1cccs1**

conformer: shape | relative energy (kcal/mol)
1: H11-O1-O2-C3 91°; O1-O2-C3-C4 -72°; O2-C3-C4-C5 113°; C4-C5-C6-C7 -179° | 0.00
2: H11-O1-O2-C3 -121°; O1-O2-C3-C4 -66°; O2-C3-C4-C5 121°; C4-C5-C6-C7 176° | 0.94
3: H11-O1-O2-C3 -117°; O1-O2-C3-C4 176°; O2-C3-C4-C5 116°; C4-C5-C6-C7 179° | 1.12
4: H11-O1-O2-C3 91°; O1-O2-C3-C4 -72°; O2-C3-C4-C5 113°; C4-C5-C6-C7 2° | 1.17
5: H11-O1-O2-C3 119°; O1-O2-C3-C4 72°; O2-C3-C4-C5 1°; C4-C5-C6-C7 176° | 1.31

**OOC/C=C\c1cccs1**

1: H11-O1-O2-C3 -118°; O1-O2-C3-C4 -177°; O2-C3-C4-C5 87°; C4-C5-C6-C7 -29° | 0.00
2: H11-O1-O2-C3 -99°; O1-O2-C3-C4 65°; O2-C3-C4-C5 81°; C4-C5-C6-C7 -29° | 0.06
3: H11-O1-O2-C3 94°; O1-O2-C3-C4 -71°; O2-C3-C4-C5 114°; C4-C5-C6-C7 -34° | 0.17
4: H11-O1-O2-C3 -112°; O1-O2-C3-C4 -64°; O2-C3-C4-C5 154°; C4-C5-C6-C7 29° | 0.77
5: H11-O1-O2-C3 113°; O1-O2-C3-C4 174°; O2-C3-C4-C5 150°; C4-C5-C6-C7 27° | 0.85

**O=CN(CCl)CC(F)(F)F**

1: O1-C2-N3-C4 -170°; C2-N3-C4-Cl5 92°; C2-N3-C6-C7 109°; N3-C6-C7-F8 180° | 0.00
2: O1-C2-N3-C4 6°; C2-N3-C4-Cl5 98°; C2-N3-C6-C7 103°; N3-C6-C7-F8 -61° | 0.74
3: O1-C2-N3-C4 1°; C2-N3-C4-Cl5 84°; C2-N3-C6-C7 -98°; N3-C6-C7-F8 51° | 3.51